## Calculated dissociation curves (gas phase, molecules kept rigid in the shapes that they have in contact, zero with the same shapes far apart, ±0.4 kJ/mol)

### FC1=NNCC1 and c1cc[nH]c1 (pyrrole), N···N

distance (Å)	energy (kJ/mol)
2.57	-17
2.77	-34
2.97	-37
3.17	-35
3.37	-31
3.67	-24
3.97	-18
4.47	-11
4.97	-7
5.97	-3
6.97	-1
8.97	-1

### CN (methylamine) and CC(N)=O (acetamide), N···H

distance (Å)	energy (kJ/mol)
1.60	-18
1.80	-36
2.00	-40
2.20	-38
2.40	-33
2.70	-25
3.00	-18
3.50	-11
4.00	-6
5.00	-2
6.00	-1
8.00	0

### ClC[C@@H]1CCN1 and OC=O, N···H

distance (Å)	energy (kJ/mol)
1.28	-16
1.48	-58
1.68	-67
1.88	-62
2.08	-53
2.38	-39
2.68	-28
3.18	-16
3.68	-9
4.68	-3
5.68	-1
7.68	0